# Conformers, computed (gas phase, atoms numbered as in the SMILES, hydrogens last, from a machine-learned potential, ±0.1 kcal/mol)

## CC(C)(C)CC(=O)Nc1cccc(C#N)c1

conformer: shape | relative energy (kcal/mol)
1: C1-C2-C5-C6 -61°; C2-C5-C6-O7 -81°; C5-C6-N8-C9 -175°; C6-N8-C9-C10 -9° | 0.00
2: C1-C2-C5-C6 -56°; C2-C5-C6-O7 -77°; C5-C6-N8-C9 -176°; C6-N8-C9-C10 176° | 0.27
3: C1-C2-C5-C6 -56°; C2-C5-C6-O7 -19°; C5-C6-N8-C9 176°; C6-N8-C9-C10 1° | 0.90
4: C1-C2-C5-C6 61°; C2-C5-C6-O7 1°; C5-C6-N8-C9 180°; C6-N8-C9-C10 -180° | 1.19

## N/C=C/CCc1ccccc1

1: H12-N1-C2-C3 -147°; C2-C3-C4-C5 -112°; C3-C4-C5-C6 66°; C4-C5-C6-C7 -95° | 0.00
2: H12-N1-C2-C3 145°; C2-C3-C4-C5 -114°; C3-C4-C5-C6 -62°; C4-C5-C6-C7 -78° | 0.01
3: H12-N1-C2-C3 -19°; C2-C3-C4-C5 105°; C3-C4-C5-C6 -69°; C4-C5-C6-C7 86° | 0.12
4: H12-N1-C2-C3 18°; C2-C3-C4-C5 -106°; C3-C4-C5-C6 66°; C4-C5-C6-C7 -96° | 0.14
5: H12-N1-C2-C3 -146°; C2-C3-C4-C5 -119°; C3-C4-C5-C6 -179°; C4-C5-C6-C7 -90° | 0.16

## [N-]=[N+]=NC(=O)CCCN

1: N2-N3-C4-O5 0°; N3-C4-C6-C7 -176°; C4-C6-C7-C8 73°; C6-C7-C8-N9 61°; C7-C8-N9-H16 72° | 0.00
2: N2-N3-C4-O5 0°; N3-C4-C6-C7 -80°; C4-C6-C7-C8 -54°; C6-C7-C8-N9 -54°; C7-C8-N9-H16 -163° | 0.27
3: N2-N3-C4-O5 -1°; N3-C4-C6-C7 176°; C4-C6-C7-C8 175°; C6-C7-C8-N9 -64°; C7-C8-N9-H16 -70° | 0.36
4: N2-N3-C4-O5 1°; N3-C4-C6-C7 -166°; C4-C6-C7-C8 71°; C6-C7-C8-N9 -179°; C7-C8-N9-H16 -57° | 0.95
5: N2-N3-C4-O5 0°; N3-C4-C6-C7 180°; C4-C6-C7-C8 -180°; C6-C7-C8-N9 180°; C7-C8-N9-H16 -58° | 1.12

## CC(=O)CC(O)(O)Cc1ccc(C(F)(F)F)cc1

1: C1-C2-C4-C5 -125°; C2-C4-C5-O6 58°; C4-C5-O6-H24 -173°; C4-C5-O7-H25 42°; C4-C5-C8-C9 -175°; hydrogen bond O7-H···O3 1.92 Å | 0.00
2: C1-C2-C4-C5 -123°; C2-C4-C5-O6 58°; C4-C5-O6-H24 -173°; C4-C5-O7-H25 42°; C4-C5-C8-C9 -174°; hydrogen bond O7-H···O3 1.92 Å | 0.01
3: C1-C2-C4-C5 -123°; C2-C4-C5-O6 -62°; C4-C5-O6-H24 41°; C4-C5-O7-H25 -172°; C4-C5-C8-C9 -175°; hydrogen bond O6-H···O3 1.92 Å | 0.04
4: C1-C2-C4-C5 -127°; C2-C4-C5-O6 -60°; C4-C5-O6-H24 39°; C4-C5-O7-H25 -163°; C4-C5-C8-C9 55°; hydrogen bond O6-H···O3 1.89 Å | 0.15
5: C1-C2-C4-C5 -126°; C2-C4-C5-O6 -61°; C4-C5-O6-H24 39°; C4-C5-O7-H25 -157°; C4-C5-C8-C9 -54°; hydrogen bond O6-H···O3 1.90 Å | 0.74